Computed geometry and vibrations (gas phase, Å, at the energy minimum)

C#C[C@@](N)(C#N)CC, C6H8N2

16
C#C[C@@](N)(C#N)CC C6H8N2
H -0.0707 1.2447 -1.3028
H -0.9799 -1.5161 -1.7905
H 0.4366 -2.2419 -1.4239
C 1.4280 -0.4505 0.1377
H -1.1231 2.6057 0.5129
H -1.2353 1.1812 1.5429
H 0.3462 1.8377 1.1121
H 3.5936 -0.2140 0.7587
C 0.0261 -0.6021 -0.2752
H -1.6431 0.5887 -0.8579
C -0.7114 -1.3123 0.8054
C -0.6293 0.7724 -0.4963
C -0.6608 1.6484 0.7440
N -0.0157 -1.3433 -1.5335
N -1.3387 -1.8765 1.5970
C 2.5776 -0.3220 0.4693

Harmonic vibrations (cm^-1): 103, 120, 150, 170, 235, 254, 272, 296, 427, 467, 499, 572, 628, 665, 671, 676, 796, 876, 951, 979, 1077, 1090, 1160, 1200, 1296, 1347, 1375, 1427, 1490, 1509, 1516, 1657, 2186, 2276, 3048, 3049, 3108, 3130, 3132, 3462, 3498, 3590
Zero-point energy: 337.5 kJ/mol
Entropy at 298.15 K (vibrations below 60 cm^-1 counted as 60): 383.2 J/(mol K)
Rotational constants (GHz): 2.122, 1.898, 1.601

C#C[C@@](N)(C#N)CCC(C)=O, C8H10N2O

21
C#C[C@@](N)(C#N)CCC(C)=O C8H10N2O
C -0.3014 -1.1315 -0.7220
H -2.1007 -0.5343 0.2780
H 1.4764 -1.0529 0.2543
H 0.5241 3.5165 0.8198
H -0.6551 1.5252 -0.5643
H -1.4678 1.6466 0.9775
H 2.0513 2.9313 1.5418
C 1.2603 2.7131 0.8314
N 1.1262 -0.8209 -0.6682
C -0.6021 -2.5717 -0.6217
H -1.0073 -4.7908 -0.4036
H 1.6781 2.6404 -0.1738
H -0.7373 -0.8427 1.3518
H 1.6263 -1.3832 -1.3447
O 1.0798 0.6345 1.9769
C -1.0317 -0.3806 0.4098
C -0.6888 1.0985 0.4397
C -0.8086 -0.6330 -2.0222
C -0.8169 -3.7509 -0.5035
C 0.6096 1.4007 1.1632
N -1.2145 -0.2143 -3.0202

Harmonic vibrations (cm^-1): 39, 59, 105, 123, 137, 148, 171, 229, 265, 310, 331, 358, 446, 465, 497, 502, 570, 595, 611, 663, 672, 686, 767, 850, 878, 944, 966, 1022, 1048, 1064, 1121, 1156, 1207, 1236, 1270, 1350, 1378, 1389, 1412, 1462, 1474, 1483, 1487, 1656, 1773, 2172, 2293, 3036, 3044, 3073, 3088, 3115, 3128, 3166, 3461, 3492, 3586
Zero-point energy: 436.8 kJ/mol
Entropy at 298.15 K (vibrations below 60 cm^-1 counted as 60): 454.1 J/(mol K)
Rotational constants (GHz): 1.800, 0.736, 0.615